**Calculated conformers (isolated molecules, atoms numbered as in the SMILES, hydrogens last, ±0.1 kcal/mol)**

CC(=O)[C@]1(C(=O)Nc2nnnn2CN)NCC[C@H]1CO:

conformer: shape, relative energy (kcal/mol)
- 1: C1-C2-C4-C5 -73°; C2-C4-C5-O6 46°; C4-C5-N7-C8 -178°; C5-N7-C8-N9 -162°; N11-N12-C13-N14 -111°; hydrogen bond N7-H···N15 2.00 Å; hydrogen bond N15-H···O3 2.13 Å; hydrogen bond O20-H···N14 1.92 Å, 0.00
- 2: C1-C2-C4-C5 93°; C2-C4-C5-O6 -124°; C4-C5-N7-C8 155°; C5-N7-C8-N9 -110°; N11-N12-C13-N14 74°; hydrogen bond N7-H···O20 2.05 Å; hydrogen bond N14-H···O6 2.24 Å; hydrogen bond O20-H···N9 2.14 Å, 2.27
- 3: C1-C2-C4-C5 69°; C2-C4-C5-O6 24°; C4-C5-N7-C8 -151°; C5-N7-C8-N9 113°; N11-N12-C13-N14 -75°; hydrogen bond N7-H···O20 1.99 Å; hydrogen bond N14-H···O6 2.24 Å; hydrogen bond O20-H···N9 2.27 Å, 3.72
- 4: C1-C2-C4-C5 132°; C2-C4-C5-O6 -129°; C4-C5-N7-C8 -173°; C5-N7-C8-N9 135°; N11-N12-C13-N14 -76°; hydrogen bond N7-H···O3 1.90 Å; hydrogen bond N14-H···O6 2.24 Å, 3.76
- 5: C1-C2-C4-C5 -50°; C2-C4-C5-O6 71°; C4-C5-N7-C8 174°; C5-N7-C8-N9 -28°; N11-N12-C13-N14 -125°; hydrogen bond N7-H···N15 2.01 Å; hydrogen bond N15-H···O3 2.06 Å; hydrogen bond O20-H···O6 1.85 Å, 5.54

CC(=O)[C@]1(C(=O)Nc2nnnn2CN)NCC[C@@H]1CO:

- 1: C1-C2-C4-C5 -36°; C2-C4-C5-O6 74°; C4-C5-N7-C8 -170°; C5-N7-C8-N9 126°; N11-N12-C13-N14 -78°; hydrogen bond N7-H···N15 2.04 Å; hydrogen bond N14-H···O6 2.24 Å; hydrogen bond N15-H···O3 2.02 Å; hydrogen bond O20-H···O6 1.91 Å, 0.00
- 2: C1-C2-C4-C5 -46°; C2-C4-C5-O6 70°; C4-C5-N7-C8 170°; C5-N7-C8-N9 -128°; N11-N12-C13-N14 77°; hydrogen bond N7-H···N15 2.05 Å; hydrogen bond N14-H···O6 2.22 Å; hydrogen bond N15-H···O3 2.09 Å, 1.88
- 3: C1-C2-C4-C5 -34°; C2-C4-C5-O6 52°; C4-C5-N7-C8 -170°; C5-N7-C8-N9 -148°; N11-N12-C13-N14 -130°; hydrogen bond N7-H···N15 2.05 Å; hydrogen bond N15-H···O3 2.08 Å; hydrogen bond O20-H···O6 1.85 Å, 2.03
- 4: C1-C2-C4-C5 94°; C2-C4-C5-O6 -96°; C4-C5-N7-C8 -180°; C5-N7-C8-N9 -41°; N11-N12-C13-N14 -95°; hydrogen bond N7-H···O20 1.86 Å; hydrogen bond N15-H···O6 2.17 Å; hydrogen bond O20-H···O3 1.84 Å, 5.75
- 5: C1-C2-C4-C5 127°; C2-C4-C5-O6 106°; C4-C5-N7-C8 -176°; C5-N7-C8-N9 126°; N11-N12-C13-N14 45°, 9.42

C=C([C@H]1SC[C@H]2CCC[C@]21S)C(C)(C)C:

- 1: C1-C2-C3-S4 -70°; C9-C10-S11-H28 68°; C1-C2-C12-C13 121°, 0.00
- 2: C1-C2-C3-S4 -111°; C9-C10-S11-H28 75°; C1-C2-C12-C13 -152°, 2.09
- 3: C1-C2-C3-S4 -45°; C9-C10-S11-H28 -163°; C1-C2-C12-C13 -69°, 2.75

C=C([C@H]1SC[C@H]2CCC[C@@]21S)C(C)(C)C:

- 1: C1-C2-C3-S4 -45°; C9-C10-S11-H28 177°; C1-C2-C12-C13 -130°, 0.00
- 2: C1-C2-C3-S4 -22°; C9-C10-S11-H28 -173°; C1-C2-C12-C13 -84°, 1.18
- 3: C1-C2-C3-S4 -126°; C9-C10-S11-H28 -167°; C1-C2-C12-C13 99°, 1.32
- 4: C1-C2-C3-S4 -28°; C9-C10-S11-H28 52°; C1-C2-C12-C13 -79°, 2.18

C=C([C@H]1SC[C@@H]2CCC[C@]21S)C(C)(C)C:

- 1: C1-C2-C3-S4 -41°; C9-C10-S11-H28 177°; C1-C2-C12-C13 -132°, 0.00
- 2: C1-C2-C3-S4 -41°; C9-C10-S11-H28 -32°; C1-C2-C12-C13 -10°, 1.42
- 3: C1-C2-C3-S4 -32°; C9-C10-S11-H28 177°; C1-C2-C12-C13 -49°, 2.07
- 4: C1-C2-C3-S4 -42°; C9-C10-S11-H28 62°; C1-C2-C12-C13 -10°, 2.16

CCN(O)c1nnsn1:

- 1: C1-C2-N3-O4 -59°; C2-N3-O4-H15 -136°; C2-N3-C5-N6 -163°, 0.00
- 2: C1-C2-N3-O4 68°; C2-N3-O4-H15 -138°; C2-N3-C5-N6 -164°, 0.05
- 3: C1-C2-N3-O4 156°; C2-N3-O4-H15 -138°; C2-N3-C5-N6 -170°, 1.24